Computed geometry and vibrations of C=C/C=C(/Cl)C(=O)c1ccncc1, C10H8ClNO (gas phase, Å, at the energy minimum):

Harmonic vibrations (cm^-1): 26, 49, 104, 125, 147, 165, 205, 218, 287, 344, 383, 394, 410, 455, 555, 582, 664, 673, 704, 738, 771, 851, 892, 919, 935, 944, 966, 987, 1005, 1008, 1023, 1062, 1089, 1105, 1212, 1236, 1254, 1264, 1325, 1341, 1361, 1440, 1458, 1526, 1607, 1619, 1641, 1673, 1725, 3151, 3167, 3179, 3182, 3205, 3206, 3214, 3250
Zero-point energy: 4.217 eV
Entropy at 298.15 K (vibrations below 60 cm^-1 counted as 60): 454.5 J/(mol K)
Rotational constants (GHz): 1.242, 0.420, 0.371

21
C=C/C=C(/Cl)C(=O)c1ccncc1
C 3.4491 -2.5103 0.2066
C 2.3327 -1.8527 -0.1325
C 1.0649 -2.1322 0.5143
C -0.0935 -1.5017 0.2610
Cl -1.5327 -1.9511 1.1149
C -0.2642 -0.4151 -0.7539
O 0.2106 -0.5325 -1.8644
C -0.9978 0.8263 -0.3633
C -1.0751 1.2641 0.9545
C -1.7140 2.4712 1.2146
N -2.2762 3.2300 0.2722
C -2.1960 2.7954 -0.9895
C -1.5641 1.6163 -1.3587
H 4.3905 -2.2992 -0.2773
H 3.4389 -3.2756 0.9713
H 2.3555 -1.1033 -0.9103
H 1.0621 -2.8991 1.2799
H -0.6457 0.6908 1.7634
H -1.7816 2.8434 2.2282
H -2.6574 3.4255 -1.7382
H -1.5061 1.3098 -2.3927